Calculated electron affinities of radicals (gas phase, 298.15 K, ±3 kJ/mol):

radical                        anion                           electron affinity (kJ/mol)
N#Cc1cccc(C(=O)O[CH]C(=O)O)c1  N#Cc1cccc(C(=O)O[CH-]C(=O)O)c1  225
N#Cc1cccc(C(=O)OCC([O])=O)c1   N#Cc1cccc(C(=O)OCC(=O)[O-])c1   401
C=Cc1cc(CN)c(C([NH])=O)o1      C=Cc1cc(CN)c(C([NH-])=O)o1      319